**Computed bond strengths of C=CCC#CCC1CC1 (isolated molecules, 298.15 K, from a machine-learned potential, ±2 kJ/mol)**

| bond | radicals formed | bond dissociation enthalpy (kJ/mol) |
| --- | --- | --- |
| C-C | [C]#CCC=C + [CH2]C1CC1 | 511 |
| C-H | [CH]=CCC#CCC1CC1 + hydrogen atom, [H] | 468 |
| C-C | allyl radical, [CH2]C=C + [C]#CCC1CC1 | 460 |
| C-H | C=[C]CC#CCC1CC1 + hydrogen atom, [H] | 456 |
| C-H | C=CCC#CCC1[CH]C1 + hydrogen atom, [H] | 455 |
| C-H | C=CCC#CC[C]1CC1 + hydrogen atom, [H] | 448 |
| C-C | vinyl radical, [CH]=C + [CH2]C#CCC1CC1 | 373 |
| C-C | [CH2]C#CCC=C + [CH]1CC1 | 367 |
| C-H | C=CCC#C[CH]C1CC1 + hydrogen atom, [H] | 360 |
| C-H | C=C[CH]C#CCC1CC1 + hydrogen atom, [H] | 327 |